Calculated conformers (isolated molecules, atoms numbered as in the SMILES, hydrogens last, ±0.4 kJ/mol)

Cc1n[nH]c(CCC[C@@H]2C[C@@H](C)C[C@@H]2C=O)n1

conformer: shape, relative energy (kJ/mol)
1: N4-C5-C6-C7 30°; C5-C6-C7-C8 63°; C6-C7-C8-C9 180°; C7-C8-C9-C10 179°; C13-C14-C15-O16 152°; hydrogen bond N4-H···O16 2.04 Å, 0.0
2: N4-C5-C6-C7 33°; C5-C6-C7-C8 62°; C6-C7-C8-C9 -180°; C7-C8-C9-C10 179°; C13-C14-C15-O16 150°; hydrogen bond N4-H···O16 2.05 Å, 0.1
3: N4-C5-C6-C7 92°; C5-C6-C7-C8 -70°; C6-C7-C8-C9 -76°; C7-C8-C9-C10 -87°; C13-C14-C15-O16 -142°; hydrogen bond N4-H···O16 2.00 Å, 2.4
4: N4-C5-C6-C7 25°; C5-C6-C7-C8 62°; C6-C7-C8-C9 180°; C7-C8-C9-C10 -163°; C13-C14-C15-O16 -22°; hydrogen bond N4-H···O16 2.01 Å, 3.9
5: N4-C5-C6-C7 -37°; C5-C6-C7-C8 -61°; C6-C7-C8-C9 176°; C7-C8-C9-C10 58°; C13-C14-C15-O16 -14°; hydrogen bond N4-H···O16 2.07 Å, 6.9

Cc1n[nH]c(CCC[C@@H]2C[C@@H](C)C[C@H]2C=O)n1

1: N4-C5-C6-C7 87°; C5-C6-C7-C8 -165°; C6-C7-C8-C9 71°; C7-C8-C9-C10 -177°; C13-C14-C15-O16 131°; hydrogen bond N4-H···O16 2.15 Å, 0.0
2: N4-C5-C6-C7 88°; C5-C6-C7-C8 -166°; C6-C7-C8-C9 70°; C7-C8-C9-C10 180°; C13-C14-C15-O16 127°; hydrogen bond N4-H···O16 2.14 Å, 0.2
3: N4-C5-C6-C7 39°; C5-C6-C7-C8 64°; C6-C7-C8-C9 -151°; C7-C8-C9-C10 -168°; C13-C14-C15-O16 -135°; hydrogen bond N4-H···O16 2.01 Å, 2.8
4: N4-C5-C6-C7 -143°; C5-C6-C7-C8 66°; C6-C7-C8-C9 -170°; C7-C8-C9-C10 -175°; C13-C14-C15-O16 125°, 9.5

Cc1n[nH]c(CCC[C@@H]2C[C@H](C)C[C@@H]2C=O)n1

1: N4-C5-C6-C7 119°; C5-C6-C7-C8 -67°; C6-C7-C8-C9 -88°; C7-C8-C9-C10 -165°; C13-C14-C15-O16 118°; hydrogen bond N4-H···O16 2.06 Å, 0.0
2: N4-C5-C6-C7 -136°; C5-C6-C7-C8 78°; C6-C7-C8-C9 -70°; C7-C8-C9-C10 -150°; C13-C14-C15-O16 127°; hydrogen bond N4-H···O16 2.20 Å, 0.1
3: N4-C5-C6-C7 -43°; C5-C6-C7-C8 -61°; C6-C7-C8-C9 172°; C7-C8-C9-C10 58°; C13-C14-C15-O16 -10°; hydrogen bond N4-H···O16 2.09 Å, 3.0
4: N4-C5-C6-C7 124°; C5-C6-C7-C8 -69°; C6-C7-C8-C9 73°; C7-C8-C9-C10 178°; C13-C14-C15-O16 -15°, 5.1
5: N4-C5-C6-C7 127°; C5-C6-C7-C8 -63°; C6-C7-C8-C9 178°; C7-C8-C9-C10 -176°; C13-C14-C15-O16 131°, 5.6

Cc1n[nH]c(CCC[C@@H]2C[C@H](C)C[C@H]2C=O)n1

1: N4-C5-C6-C7 90°; C5-C6-C7-C8 -60°; C6-C7-C8-C9 -63°; C7-C8-C9-C10 -68°; C13-C14-C15-O16 128°; hydrogen bond N4-H···O16 2.02 Å, 0.0
2: N4-C5-C6-C7 85°; C5-C6-C7-C8 -166°; C6-C7-C8-C9 71°; C7-C8-C9-C10 -177°; C13-C14-C15-O16 129°; hydrogen bond N4-H···O16 2.15 Å, 2.9
3: N4-C5-C6-C7 76°; C5-C6-C7-C8 -174°; C6-C7-C8-C9 64°; C7-C8-C9-C10 174°; C13-C14-C15-O16 -131°; hydrogen bond N4-H···O16 2.10 Å, 8.2
4: N4-C5-C6-C7 -20°; C5-C6-C7-C8 -67°; C6-C7-C8-C9 176°; C7-C8-C9-C10 66°; C13-C14-C15-O16 -151°; hydrogen bond N4-H···O16 2.03 Å, 12.5

Cc1n[nH]c(CCC[C@@H]2CCC[C@@H]3[C@@H](C)[C@H]3C2)n1

1: N4-C5-C6-C7 76°; C5-C6-C7-C8 54°; C6-C7-C8-C9 56°; C7-C8-C9-C10 -178°, 0.0
2: N4-C5-C6-C7 -129°; C5-C6-C7-C8 79°; C6-C7-C8-C9 -68°; C7-C8-C9-C10 -68°, 0.1
3: N4-C5-C6-C7 -126°; C5-C6-C7-C8 65°; C6-C7-C8-C9 -180°; C7-C8-C9-C10 -175°, 0.4
4: N4-C5-C6-C7 123°; C5-C6-C7-C8 -63°; C6-C7-C8-C9 175°; C7-C8-C9-C10 -174°, 0.6
5: N4-C5-C6-C7 -130°; C5-C6-C7-C8 58°; C6-C7-C8-C9 59°; C7-C8-C9-C10 -178°, 0.9

Cc1n[nH]c(CCC[C@@H]2CCC[C@@H]3[C@H](C)[C@H]3C2)n1

1: N4-C5-C6-C7 81°; C5-C6-C7-C8 55°; C6-C7-C8-C9 57°; C7-C8-C9-C10 -178°, 0.0
2: N4-C5-C6-C7 59°; C5-C6-C7-C8 74°; C6-C7-C8-C9 -70°; C7-C8-C9-C10 -70°, 1.9
3: N4-C5-C6-C7 112°; C5-C6-C7-C8 178°; C6-C7-C8-C9 176°; C7-C8-C9-C10 -176°, 2.4
4: N4-C5-C6-C7 129°; C5-C6-C7-C8 -54°; C6-C7-C8-C9 -51°; C7-C8-C9-C10 -62°, 2.8
5: N4-C5-C6-C7 -68°; C5-C6-C7-C8 -61°; C6-C7-C8-C9 176°; C7-C8-C9-C10 -174°, 3.1